Acidities (calculated, gas phase, 298.15 K, from a machine-learned potential, ±0.5 kcal/mol)

**CCC=C(O)CC=O**

ion formed: atom, deprotonation enthalpy (kcal/mol)
CCC=C(O)[CH-]C=O: C, 338.8
CCC=C([O-])CC=O: O, 346.2

**COC1CCC1C(C)=O**

[CH2-]C(=O)C1CCC1OC: C, 362.7
COC1CC[C-]1C(C)=O: C, 364.1

**C=Cc1nc[nH]n1**

C=Cc1nc[n-]n1: N, 340.8

**C=CCC(=O)NCCO**

C=CCC(=O)[N-]CCO: N, 348.0
C=C[CH-]C(=O)NCCO: C, 352.2
C=CCC(=O)NCC[O-]: O, 360.7

**CC(O)CON=O**

CC([O-])CON=O: O, 365.1

**C=Cc1ccc(N)nn1**

C=Cc1ccc([NH-])nn1: N, 351.5

**OCCCc1ccco1**

[O-]CCCc1ccco1: O, 372.5